Reaction enthalpies from bond strengths (calculated, gas phase, 298.15 K, bond dissociation enthalpies in kcal/mol, from a machine-learned potential, ±0.5 kcal/mol)

O=CC(O)C(=O)CO + Cl (hydrogen chloride) -> O=CC(O)(Cl)C(=O)CO + [H][H] (hydrogen); broken C-H in O=CC(O)C(=O)CO 75.5, Cl-H in Cl (hydrogen chloride) 103.0; formed C-Cl in O=CC(O)(Cl)C(=O)CO 59.1, H-H in [H][H] (hydrogen) 104.1; ΔH 178.5 - 163.2 = 15.3 kcal/mol

O=Cc1cc(Cl)[nH]n1 + [H][H] (hydrogen) -> Cl (hydrogen chloride) + O=Cc1cc[nH]n1; broken Cl-C in O=Cc1cc(Cl)[nH]n1 100.3, H-H in [H][H] (hydrogen) 104.1; formed Cl-H in Cl (hydrogen chloride) 103.0, C-H in O=Cc1cc[nH]n1 119.9; ΔH 204.4 - 222.9 = -18.5 kcal/mol

NCCNCC1CC1 + [H][H] (hydrogen) -> CN (methylamine) + CNCC1CC1; broken C-C in NCCNCC1CC1 75.3, H-H in [H][H] (hydrogen) 104.1; formed C-H in CN (methylamine) 92.7, C-H in CNCC1CC1 92.3; ΔH 179.4 - 185.0 = -5.6 kcal/mol

CC(=O)Nc1ncc(C(C)(C)C)cn1 + ClCl (chlorine) -> CC(=O)Nc1ncc(C(C)(C)C)c(Cl)n1 + Cl (hydrogen chloride); broken C-H in CC(=O)Nc1ncc(C(C)(C)C)cn1 105.2, Cl-Cl in ClCl (chlorine) 57.8; formed C-Cl in CC(=O)Nc1ncc(C(C)(C)C)c(Cl)n1 88.3, H-Cl in Cl (hydrogen chloride) 103.0; ΔH 163.0 - 191.3 = -28.3 kcal/mol

COc1cccc(C=CCC(=O)O)c1 + Br (hydrogen bromide) -> COc1cccc(C=CCBr)c1 + O=CO (formic acid); broken C-C in COc1cccc(C=CCC(=O)O)c1 73.3, Br-H in Br (hydrogen bromide) 87.2; formed C-Br in COc1cccc(C=CCBr)c1 52.1, C-H in O=CO (formic acid) 98.4; ΔH 160.5 - 150.5 = 10.0 kcal/mol